Molecules relaxed and distorted: computed positions (Å); atoms in the order of the SMILES, hydrogens last

NC[C@@H]1N[C@@H]1c1cccs1

Relaxed:
Positions:
N1 1.270 -0.120 -2.167
C2 1.639 -0.782 -0.918
C3 1.866 0.264 0.133
N4 1.681 -0.148 1.527
C5 0.737 0.812 0.937
C6 -0.654 0.339 0.777
C7 -1.685 0.961 0.124
C8 -2.897 0.220 0.176
C9 -2.757 -0.948 0.871
S10 -1.164 -1.151 1.464
H11 1.232 -0.791 -2.922
H12 0.338 0.269 -2.078
H13 0.897 -1.496 -0.549
H14 2.568 -1.330 -1.079
H15 2.663 0.964 -0.085
H16 2.335 0.331 2.134
H17 0.830 1.848 1.236
H18 -1.577 1.917 -0.367
H19 -3.822 0.538 -0.278
H20 -3.505 -1.698 1.062

2354 meV higher:
Positions:
N1 1.307 -0.134 -2.245
C2 1.638 -0.748 -0.912
C3 1.840 0.224 0.115
N4 1.681 -0.118 1.463
C5 0.772 0.829 0.866
C6 -0.643 0.260 0.772
C7 -1.673 0.970 0.115
C8 -2.950 0.101 0.143
C9 -2.787 -0.902 0.851
S10 -1.088 -1.138 1.480
H11 1.221 -0.763 -2.917
H12 0.255 0.276 -2.068
H13 0.821 -1.514 -0.491
H14 2.534 -1.350 -1.089
H15 2.656 0.955 -0.098
H16 2.350 0.379 2.189
H17 0.908 1.857 1.167
H18 -1.632 1.904 -0.333
H19 -3.755 0.545 -0.306
H20 -3.515 -1.722 1.064

O[C@@H](C[C@H]1CO1)OC(F)(F)F

324 meV higher:
Positions:
O1 -0.303 1.244 1.314
C2 0.506 0.842 0.316
C3 0.792 -0.694 0.319
C4 -0.439 -1.504 0.009
C5 -0.886 -2.606 0.796
O6 -1.551 -1.289 0.947
O7 -0.036 1.105 -1.000
C8 0.243 2.323 -1.502
F9 -0.359 2.451 -2.626
F10 -0.153 3.327 -0.694
F11 1.578 2.518 -1.696
H12 -0.980 0.526 1.431
H13 1.462 1.384 0.417
H14 1.586 -0.915 -0.423
H15 1.162 -1.010 1.335
H16 -0.838 -1.391 -1.022
H17 -1.509 -3.315 0.399
H18 -0.265 -2.903 1.663

Relaxed:
Positions:
O1 -0.313 1.217 1.318
C2 0.536 0.808 0.314
C3 0.785 -0.689 0.312
C4 -0.467 -1.459 0.000
C5 -0.887 -2.590 0.823
O6 -1.527 -1.316 0.968
O7 -0.017 1.102 -0.995
C8 0.254 2.318 -1.484
F9 -0.375 2.451 -2.641
F10 -0.126 3.308 -0.680
F11 1.567 2.490 -1.705
H12 -0.989 0.538 1.439
H13 1.461 1.369 0.422
H14 1.550 -0.926 -0.427
H15 1.158 -0.965 1.299
H16 -0.819 -1.409 -1.021
H17 -1.518 -3.357 0.394
H18 -0.271 -2.888 1.661

COc1ccc(C[C@@H](O)N(C)C)cc1

613 meV higher:
Positions:
C1 1.389 -4.422 2.684
O2 0.922 -3.133 3.112
C3 0.397 -2.300 2.199
C4 -0.008 -1.121 2.663
C5 -0.561 -0.193 1.758
C6 -0.633 -0.424 0.438
C7 -1.222 0.628 -0.526
C8 -0.139 1.665 -0.851
O9 1.000 1.077 -1.514
N10 -0.669 2.759 -1.648
C11 -1.134 2.416 -2.931
C12 0.284 3.838 -1.688
C13 -0.192 -1.640 -0.018
C14 0.349 -2.600 0.813
H15 1.800 -4.946 3.515
H16 0.645 -4.957 2.208
H17 2.228 -4.278 1.992
H18 0.040 -0.878 3.707
H19 -0.919 0.770 2.151
H20 -2.037 1.158 -0.075
H21 -1.479 0.115 -1.504
H22 0.253 2.068 0.103
H23 1.308 0.307 -1.000
H24 -1.946 1.688 -2.847
H25 -1.538 3.263 -3.425
H26 -0.364 2.008 -3.595
H27 0.676 4.120 -0.704
H28 -0.168 4.717 -2.119
H29 1.171 3.598 -2.350
H30 -0.258 -1.884 -1.100
H31 0.700 -3.489 0.396

Relaxed:
Positions:
C1 1.434 -4.401 2.670
O2 0.950 -3.155 3.127
C3 0.443 -2.311 2.189
C4 -0.036 -1.089 2.669
C5 -0.573 -0.164 1.793
C6 -0.652 -0.422 0.418
C7 -1.190 0.616 -0.527
C8 -0.133 1.672 -0.843
O9 0.975 1.080 -1.529
N10 -0.654 2.766 -1.608
C11 -1.139 2.399 -2.932
C12 0.310 3.852 -1.709
C13 -0.169 -1.641 -0.039
C14 0.378 -2.589 0.829
H15 1.791 -4.925 3.550
H16 0.643 -4.983 2.195
H17 2.259 -4.271 1.966
H18 0.020 -0.893 3.729
H19 -0.945 0.776 2.179
H20 -2.051 1.122 -0.091
H21 -1.507 0.136 -1.452
H22 0.224 2.096 0.102
H23 1.286 0.339 -1.001
H24 -1.942 1.669 -2.857
H25 -1.546 3.292 -3.405
H26 -0.350 1.994 -3.575
H27 0.659 4.120 -0.713
H28 -0.179 4.721 -2.147
H29 1.180 3.591 -2.323
H30 -0.225 -1.871 -1.096
H31 0.737 -3.526 0.432

C=C[C@@H](F)N/C=C\CF

5797 meV higher:
Positions:
C1 1.402 1.875 2.252
C2 1.406 1.415 1.224
C3 1.428 0.085 0.815
F4 0.933 -0.751 1.895
N5 0.196 -0.069 -0.177
C6 0.007 -1.284 -0.712
C7 -1.169 -1.539 -1.558
C8 -2.132 -0.592 -1.882
F9 -2.641 -0.082 -0.590
H10 1.622 3.001 2.492
H11 1.072 1.331 2.953
H12 1.805 2.124 0.119
H13 2.275 -0.528 0.456
H14 -0.557 0.370 -0.002
H15 0.757 -2.158 -0.630
H16 -1.121 -2.588 -1.862
H17 -3.036 -0.987 -2.258
H18 -1.790 0.226 -2.357

Relaxed:
Positions:
C1 1.371 1.986 2.292
C2 1.515 1.449 1.085
C3 1.233 0.012 0.773
F4 0.884 -0.660 1.952
N5 0.216 -0.096 -0.201
C6 -0.027 -1.328 -0.792
C7 -1.100 -1.615 -1.537
C8 -2.167 -0.616 -1.822
F9 -2.647 -0.034 -0.637
H10 1.575 3.034 2.455
H11 1.048 1.391 3.133
H12 1.839 2.041 0.240
H13 2.126 -0.497 0.406
H14 -0.601 0.467 -0.023
H15 0.741 -2.071 -0.620
H16 -1.192 -2.607 -1.951
H17 -3.019 -1.069 -2.322
H18 -1.796 0.213 -2.429